Conformers (calculated, isolated molecules, atoms numbered as in the SMILES, hydrogens last, ±0.1 kcal/mol)

**C#CCCOC(=O)/C=C\CC**

{"conformer": "1", "shape": "C2-C3-C4-O5 175°; C3-C4-O5-C6 82°; C4-O5-C6-O7 0°; O5-C6-C8-C9 170°; C8-C9-C10-C11 97°", "delta_e_kcal_per_mol": 0.00}
{"conformer": "2", "shape": "C2-C3-C4-O5 175°; C3-C4-O5-C6 81°; C4-O5-C6-O7 -1°; O5-C6-C8-C9 -171°; C8-C9-C10-C11 -98°", "delta_e_kcal_per_mol": 0.03}
{"conformer": "3", "shape": "C2-C3-C4-O5 -180°; C3-C4-O5-C6 179°; C4-O5-C6-O7 0°; O5-C6-C8-C9 169°; C8-C9-C10-C11 99°", "delta_e_kcal_per_mol": 0.26}
{"conformer": "4", "shape": "C2-C3-C4-O5 -179°; C3-C4-O5-C6 -180°; C4-O5-C6-O7 0°; O5-C6-C8-C9 -176°; C8-C9-C10-C11 125°", "delta_e_kcal_per_mol": 0.37}
{"conformer": "5", "shape": "C2-C3-C4-O5 -60°; C3-C4-O5-C6 -79°; C4-O5-C6-O7 -1°; O5-C6-C8-C9 170°; C8-C9-C10-C11 96°", "delta_e_kcal_per_mol": 0.40}

**C#CCCOC(=O)/C=C/CC=C**

{"conformer": "1", "shape": "C2-C3-C4-O5 174°; C3-C4-O5-C6 81°; C4-O5-C6-O7 0°; O5-C6-C8-C9 180°; C8-C9-C10-C11 -9°", "delta_e_kcal_per_mol": 0.00}
{"conformer": "2", "shape": "C2-C3-C4-O5 174°; C3-C4-O5-C6 81°; C4-O5-C6-O7 0°; O5-C6-C8-C9 179°; C8-C9-C10-C11 117°", "delta_e_kcal_per_mol": 0.19}
{"conformer": "3", "shape": "C2-C3-C4-O5 180°; C3-C4-O5-C6 179°; C4-O5-C6-O7 0°; O5-C6-C8-C9 179°; C8-C9-C10-C11 -10°", "delta_e_kcal_per_mol": 0.27}
{"conformer": "4", "shape": "C2-C3-C4-O5 -175°; C3-C4-O5-C6 -82°; C4-O5-C6-O7 1°; O5-C6-C8-C9 178°; C8-C9-C10-C11 121°", "delta_e_kcal_per_mol": 0.42}
{"conformer": "5", "shape": "C2-C3-C4-O5 -179°; C3-C4-O5-C6 -180°; C4-O5-C6-O7 0°; O5-C6-C8-C9 -180°; C8-C9-C10-C11 -116°", "delta_e_kcal_per_mol": 0.46}